**Calculated enthalpies of homolysis (isolated molecules, 298.15 K, some bonds left out, ±2 kJ/mol)**

**CSC1CCCC(O)N1**

bond,radicals formed,enthalpy of homolysis (kJ/mol)
O-H,CSC1CCCC([O])N1 + [H] (hydrogen atom),446
C-H,CSC1CC[CH]C(O)N1 + [H] (hydrogen atom),428
C-H,CSC1[CH]CCC(O)N1 + [H] (hydrogen atom),415
C-H,CSC1C[CH]CC(O)N1 + [H] (hydrogen atom),414
N-H,CSC1CCCC(O)[N]1 + [H] (hydrogen atom),409
C-H,[CH2]SC1CCCC(O)N1 + [H] (hydrogen atom),403
C-H,CSC1CCC[C](O)N1 + [H] (hydrogen atom),398
C-O,CSC1CCC[CH]N1 + [OH] (hydroxyl radical),397
C-H,CS[C]1CCCC(O)N1 + [H] (hydrogen atom),376
C-S,[CH3] (methyl radical) + OC1CCCC([S])N1,314
C-S,C[S] + OC1CCC[CH]N1,286

**CC(=O)OC(=O)CCCl**

bond,radicals formed,enthalpy of homolysis (kJ/mol)
C-H,CC(=O)OC(=O)C[CH]Cl + [H] (hydrogen atom),410
C-H,[CH2]C(=O)OC(=O)CCCl + [H] (hydrogen atom),409
C-H,CC(=O)OC(=O)[CH]CCl + [H] (hydrogen atom),398
C-C,[CH3] (methyl radical) + O=[C]OC(=O)CCCl,382
C-O,C[C]=O (acetyl radical) + [O]C(=O)CCCl,380
C-O,CC([O])=O + O=[C]CCCl,375
C-C,CC(=O)O[C]=O + [CH2]CCl,371
C-Cl,[CH2]CC(=O)OC(C)=O + [Cl] (chlorine atom),352
C-C,[CH2]C(=O)OC(C)=O + [CH2]Cl,350

**O=C(NBr)NCCl**

bond,radicals formed,enthalpy of homolysis (kJ/mol)
N-H,O=C([N]CCl)NBr + [H] (hydrogen atom),451
C-H,O=C(NBr)N[CH]Cl + [H] (hydrogen atom),400
N-H,O=C([N]Br)NCCl + [H] (hydrogen atom),398
C-N,[NH]C(=O)NBr + [CH2]Cl,390
C-N,O=[C]NCCl + [NH]Br,351
C-Cl,[CH2]NC(=O)NBr + [Cl] (chlorine atom),329
Br-N,[NH]C(=O)NCCl + [Br] (bromine atom),220

**COC(=O)c1cccc2ccc(Br)cc12**

bond,radicals formed,enthalpy of homolysis (kJ/mol)
C-H,COC(=O)c1cccc2c[c]c(Br)cc12 + [H] (hydrogen atom),478
C-H,COC(=O)c1c[c]cc2ccc(Br)cc12 + [H] (hydrogen atom),474
C-H,COC(=O)c1cccc2ccc(Br)[c]c12 + [H] (hydrogen atom),474
C-H,COC(=O)c1cccc2[c]cc(Br)cc12 + [H] (hydrogen atom),474
C-H,COC(=O)c1cc[c]c2ccc(Br)cc12 + [H] (hydrogen atom),474
C-H,COC(=O)c1[c]ccc2ccc(Br)cc12 + [H] (hydrogen atom),473
C-C,CO[C]=O + Brc1ccc2ccc[c]c2c1,442
C-H,[CH2]OC(=O)c1cccc2ccc(Br)cc12 + [H] (hydrogen atom),415
C-O,C[O] (methoxy radical) + O=[C]c1cccc2ccc(Br)cc12,412
C-O,[CH3] (methyl radical) + [O]C(=O)c1cccc2ccc(Br)cc12,363
C-Br,COC(=O)c1cccc2cc[c]cc12 + [Br] (bromine atom),343